**Bonds broken and formed, computed (isolated molecules, 298.15 K, bond dissociation enthalpies in kcal/mol, ±0.5 kcal/mol)**

CC(=O)Nc1cc(C=O)on1 + N → Nc1cc(C=O)on1 + CC(N)=O
Broken: C-N in CC(=O)Nc1cc(C=O)on1 116.5, N-H in N 107.2
Formed: C-N in Nc1cc(C=O)on1 111.2, N-H in CC(N)=O 111.6
ΔH = 223.7 - 222.8 = 0.9 kcal/mol

CC(=O)Nc1cc(CO)on1 + Br → CC(=O)Br + Nc1cc(CO)on1
Broken: C-N in CC(=O)Nc1cc(CO)on1 87.0, Br-H in Br 87.2
Formed: C-Br in CC(=O)Br 69.3, N-H in Nc1cc(CO)on1 94.6
ΔH = 174.2 - 163.9 = 10.3 kcal/mol

CC(=O)Nc1cc(Cl)no1 + O → CC(=O)O + Nc1cc(Cl)no1
Broken: C-N in CC(=O)Nc1cc(Cl)no1 79.4, O-H in O 118.6
Formed: C-O in CC(=O)O 109.3, N-H in Nc1cc(Cl)no1 88.1
ΔH = 198.0 - 197.4 = 0.6 kcal/mol